## Calculated effects of one substituent (gas phase, 298.15 K, ±1.8 kJ/mol)

### Bond dissociation enthalpy

substituent: molecule, product, bond dissociation enthalpy (kJ/mol)
acetyl: CC(=O)CNCO, CC(=O)[CH]NCO + [H], 325
carboxy: O=C(O)CNCO, O=C(O)[CH]NCO + [H], 343
mercapto: OCNCS, OCN[CH]S + [H], 380
methyl: CCNCO, C[CH]NCO + [H], 381
tert-butyl: CC(C)(C)CNCO, CC(C)(C)[CH]NCO + [H], 385

mercapto: NC(O)(S)CC=O, NC(O)(S)[CH]C=O + [H], 375
H: NC(O)CC=O, NC(O)[CH]C=O + [H], 392
propargyl: C#CCC(N)(O)CC=O, C#CCC(N)(O)[CH]C=O + [H], 392
cyano: N#CC(N)(O)CC=O, N#CC(N)(O)[CH]C=O + [H], 397
trifluoromethoxy: NC(O)(CC=O)OC(F)(F)F, NC(O)([CH]C=O)OC(F)(F)F + [H], 406

### Proton affinity

substituent: molecule, product, proton affinity (kJ/mol)
chloro: O=C1CC(Cl)C(=O)O1, O=C1OC(=[OH+])CC1Cl, 767
methoxy: COC1CC(=O)OC1=O, COC1CC(=[OH+])OC1=O, 793
isopropenyl: C=C(C)C1CC(=O)OC1=O, C=C(C)C1CC(=[OH+])OC1=O, 804
4-methylphenyl: Cc1ccc(C2CC(=O)OC2=O)cc1, Cc1ccc(C2CC(=[OH+])OC2=O)cc1, 815
2-hydroxyethyl: O=C1CC(CCO)C(=O)O1, O=C1OC(=[OH+])CC1CCO, 826